## Enthalpies of isomers (calculated, gas phase, 298.15 K, machine-learned potential, ±0.2 kcal/mol)

### C7H16N2

isomer	relative enthalpy (kcal/mol)
C/N=C(\N)CC(C)(C)C	0.0
C/N=C(/N)CC(C)(C)C	1.6

### C8H21BN4O2S

isomer	relative enthalpy (kcal/mol)
CC(C)(CN)[C@H]1C[C@@H](NN)N[C@@H](B(O)O)S1	0.0
CC(C)(CN)[C@H]1C[C@H](NN)N[C@@H](B(O)O)S1	2.7
CC(C)(CN)[C@H]1C[C@@H](NN)N[C@H](B(O)O)S1	3.3